Conformers, calculated (gas phase, atoms numbered as in the SMILES, hydrogens last, ±0.4 kJ/mol)

CP(C)/C=C\C(=O)CO

conformer: shape | relative energy (kJ/mol)
- 1: C1-P2-C4-C5 174°; C4-C5-C6-O7 -7°; C5-C6-C8-O9 -179°; C6-C8-O9-H20 2°; hydrogen bond O9-H···O7 2.02 Å | 0.0
- 2: C1-P2-C4-C5 97°; C4-C5-C6-O7 178°; C5-C6-C8-O9 -179°; C6-C8-O9-H20 -1°; hydrogen bond O9-H···O7 1.97 Å | 11.6

CP(C)CC(=O)/C=C/C1CC1

- 1: C1-P2-C4-C5 -57°; P2-C4-C5-O6 84°; C4-C5-C7-C8 -180°; C7-C8-C9-C10 146° | 0.0
- 2: C1-P2-C4-C5 58°; P2-C4-C5-O6 -81°; C4-C5-C7-C8 3°; C7-C8-C9-C10 145° | 0.6
- 3: C1-P2-C4-C5 -71°; P2-C4-C5-O6 105°; C4-C5-C7-C8 -180°; C7-C8-C9-C10 146° | 1.1
- 4: C1-P2-C4-C5 45°; P2-C4-C5-O6 84°; C4-C5-C7-C8 179°; C7-C8-C9-C10 34° | 7.1
- 5: C1-P2-C4-C5 -173°; P2-C4-C5-O6 105°; C4-C5-C7-C8 -177°; C7-C8-C9-C10 80° | 8.3

CP(C)CC(=O)/C=C\C1CC1

- 1: C1-P2-C4-C5 47°; P2-C4-C5-O6 84°; C4-C5-C7-C8 -180°; C7-C8-C9-C10 146° | 0.0
- 2: C1-P2-C4-C5 -70°; P2-C4-C5-O6 101°; C4-C5-C7-C8 -176°; C7-C8-C9-C10 -147° | 1.0
- 3: C1-P2-C4-C5 173°; P2-C4-C5-O6 -101°; C4-C5-C7-C8 -179°; C7-C8-C9-C10 146° | 1.0

CP(C)CC(=O)/C=C/[SiH3]

- 1: C1-P2-C4-C5 -58°; P2-C4-C5-O6 84°; C4-C5-C7-C8 -180° | 0.0
- 2: C1-P2-C4-C5 44°; P2-C4-C5-O6 81°; C4-C5-C7-C8 -1° | 0.3
- 3: C1-P2-C4-C5 174°; P2-C4-C5-O6 -102°; C4-C5-C7-C8 179° | 1.0
- 4: C1-P2-C4-C5 -167°; P2-C4-C5-O6 96°; C4-C5-C7-C8 9° | 1.0

CS(=O)(=O)/C=C/C(=O)CBr

- 1: C1-S2-C5-C6 -116°; C5-C6-C7-O8 -1°; C6-C7-C9-Br10 65° | 0.0
- 2: C1-S2-C5-C6 116°; C5-C6-C7-O8 -178°; C6-C7-C9-Br10 72° | 2.5

CS(=O)(=O)/C=C\C(=O)CBr

- 1: C1-S2-C5-C6 -87°; C5-C6-C7-O8 81°; C6-C7-C9-Br10 -62° | 0.0
- 2: C1-S2-C5-C6 109°; C5-C6-C7-O8 112°; C6-C7-C9-Br10 -28° | 6.2
- 3: C1-S2-C5-C6 85°; C5-C6-C7-O8 -78°; C6-C7-C9-Br10 169° | 7.2